## Conformers (calculated, gas phase, atoms numbered as in the SMILES, hydrogens last, ±0.1 kcal/mol)

### O=C[C@H](Cl)/C=C\[C@H]1CO1

| conformer | shape | ΔE (kcal/mol) |
| --- | --- | --- |
| 1 | O1-C2-C3-Cl4 130°; C2-C3-C5-C6 -144°; C5-C6-C7-C8 -68° | 0.00 |
| 2 | O1-C2-C3-Cl4 132°; C2-C3-C5-C6 -134°; C5-C6-C7-C8 148° | 0.83 |
| 3 | O1-C2-C3-Cl4 139°; C2-C3-C5-C6 -66°; C5-C6-C7-C8 -92° | 0.97 |
| 4 | O1-C2-C3-Cl4 -133°; C2-C3-C5-C6 -105°; C5-C6-C7-C8 81° | 1.77 |

16
O=C[C@H](Cl)/C=C\[C@H]1CO1 conformer 1, 0.00 kcal/mol
O -0.4575 2.4441 -2.3238
C -1.0089 2.2431 -1.2730
C -0.5477 1.2005 -0.2754
Cl -0.4448 2.0715 1.3073
C 0.7671 0.5968 -0.6229
C 1.1281 -0.6745 -0.4307
C 0.3619 -1.7767 0.1898
C 0.0394 -1.7762 1.6237
O -0.9717 -1.5411 0.6420
H -1.8976 2.8148 -0.9623
H -1.3233 0.4539 -0.1349
H 1.4811 1.2751 -1.0703
H 2.1237 -0.9643 -0.7466
H 0.4909 -2.7439 -0.2833
H 0.3076 -0.9064 2.2099
H -0.0483 -2.7168 2.1504

16
O=C[C@H](Cl)/C=C\[C@H]1CO1 conformer 2, 0.83 kcal/mol
O -1.6952 -2.3191 1.5754
C -1.4526 -2.4060 0.4012
C -0.3834 -1.5761 -0.2899
Cl 0.5778 -2.7448 -1.2700
C 0.4886 -0.8375 0.6598
C 0.8392 0.4457 0.5471
C 0.4586 1.3713 -0.5326
C 0.2770 2.7985 -0.2473
O 1.4654 2.3339 -0.8789
H -1.9927 -3.1030 -0.2589
H -0.8725 -0.9275 -1.0137
H 0.8446 -1.4130 1.5031
H 1.4801 0.8798 1.3051
H -0.0586 0.9661 -1.3931
H -0.3811 3.3832 -0.8767
H 0.4046 3.1486 0.7694

16
O=C[C@H](Cl)/C=C\[C@H]1CO1 conformer 3, 0.97 kcal/mol
O -0.0297 -2.3334 -0.3385
C 0.0037 -1.7110 -1.3648
C 0.5316 -0.2835 -1.4761
Cl 1.4834 -0.2031 -2.9909
C 1.3530 0.1559 -0.3044
C 0.8821 0.3266 0.9315
C -0.5267 0.1914 1.3604
C -1.4259 1.3502 1.3697
O -1.5395 0.3384 0.3649
H -0.3662 -2.1270 -2.3156
H -0.3369 0.3544 -1.6264
H 2.4112 0.2801 -0.4867
H 1.5836 0.5768 1.7185
H -0.7257 -0.6019 2.0725
H -1.0508 2.3007 1.0134
H -2.2472 1.3855 2.0726

16
O=C[C@H](Cl)/C=C\[C@H]1CO1 conformer 4, 1.77 kcal/mol
O -1.7665 -0.1447 1.9021
C -1.4125 0.9226 1.4741
C -0.0087 1.1626 0.9513
Cl 0.5758 2.6936 1.6715
C -0.0264 1.2601 -0.5402
C 0.4155 0.2856 -1.3368
C 1.0267 -0.9811 -0.8558
C 0.1987 -2.0971 -0.3902
O 0.8050 -2.1178 -1.6852
H -2.0925 1.7883 1.4133
H 0.6331 0.3631 1.3074
H -0.4594 2.1594 -0.9587
H 0.3395 0.3968 -2.4111
H 2.0408 -0.9087 -0.4738
H -0.8763 -1.9769 -0.3859
H 0.6071 -2.8057 0.3180

### O=C[C@H](Cl)/C=C\[C@@H]1CO1

| conformer | shape | ΔE (kcal/mol) |
| --- | --- | --- |
| 1 | O1-C2-C3-Cl4 136°; C2-C3-C5-C6 -88°; C5-C6-C7-C8 78° | 0.00 |
| 2 | O1-C2-C3-Cl4 -148°; C2-C3-C5-C6 -106°; C5-C6-C7-C8 57° | 0.61 |
| 3 | O1-C2-C3-Cl4 -133°; C2-C3-C5-C6 -109°; C5-C6-C7-C8 -81° | 2.19 |

16
O=C[C@H](Cl)/C=C\[C@@H]1CO1 conformer 1, 0.00 kcal/mol
O -0.0545 2.0094 -0.9835
C 1.0233 1.4812 -1.0528
C 1.2338 -0.0247 -0.9797
Cl 2.4160 -0.4311 -2.2679
C -0.0174 -0.8231 -1.1501
C -0.8546 -1.1710 -0.1722
C -0.7512 -0.8309 1.2627
C -1.1291 0.5020 1.7500
O 0.2444 0.1099 1.6686
H 1.9526 2.0622 -1.1680
H 1.7305 -0.2333 -0.0371
H -0.2594 -1.0991 -2.1675
H -1.7334 -1.7479 -0.4355
H -0.8716 -1.6608 1.9511
H -1.4211 1.2494 1.0244
H -1.5084 0.6076 2.7575

16
O=C[C@H](Cl)/C=C\[C@@H]1CO1 conformer 2, 0.61 kcal/mol
O 0.4608 -2.4830 -0.1432
C -0.5597 -2.1481 0.4006
C -0.7247 -0.7752 1.0304
Cl -1.8187 -0.9432 2.4377
C -1.3213 0.1609 0.0281
C -0.6780 1.1356 -0.6221
C 0.7331 1.5680 -0.5077
C 1.8623 0.6527 -0.7287
O 1.5261 1.1058 0.5854
H -1.4419 -2.8076 0.4506
H 0.2358 -0.4235 1.3869
H -2.3649 -0.0126 -0.2042
H -1.2508 1.7044 -1.3454
H 0.8972 2.6140 -0.7404
H 2.7919 1.0463 -1.1178
H 1.6527 -0.3944 -0.9102

16
O=C[C@H](Cl)/C=C\[C@@H]1CO1 conformer 3, 2.19 kcal/mol
O 0.9282 1.3500 2.5339
C 0.2864 1.8837 1.6680
C 0.2674 1.3727 0.2398
Cl 0.5177 2.7862 -0.8335
C -1.0373 0.7162 -0.0675
C -1.1690 -0.6025 -0.2230
C -0.0529 -1.5784 -0.1280
C 0.8513 -1.8083 -1.2610
O -0.1873 -2.7356 -0.9485
H -0.3438 2.7676 1.8607
H 1.1079 0.6992 0.1005
H -1.9003 1.3657 -0.1370
H -2.1466 -1.0220 -0.4246
H 0.3251 -1.7876 0.8674
H 0.6974 -1.2395 -2.1690
H 1.8556 -2.1675 -1.0783

### CN(C)c1ccc(N[N+](=O)[O-])cc1

| conformer | shape | ΔE (kcal/mol) |
| --- | --- | --- |
| 1 | C1-N2-C4-C5 -165°; C6-C7-N8-N9 76°; C7-N8-N9-O10 -29° | 0.00 |
| 2 | C1-N2-C4-C5 163°; C6-C7-N8-N9 105°; C7-N8-N9-O10 -154° | 0.05 |

### CNc1c[nH]c(O)c1[C@H](/C=N/O)CCc1cccc(CO)c1

| conformer | shape | ΔE (kcal/mol) |
| --- | --- | --- |
| 1 | C1-N2-C3-C4 6°; N5-C6-O7-H29 155°; C6-C8-C9-C10 42°; C8-C9-C10-N11 -24°; C10-N11-O12-H32 -176°; hydrogen bond O7-H···N11 1.81 Å | 0.00 |
| 2 | C1-N2-C3-C4 4°; N5-C6-O7-H29 160°; C6-C8-C9-C10 38°; C8-C9-C10-N11 -28°; C10-N11-O12-H32 -177°; hydrogen bond O7-H···N11 1.79 Å | 0.99 |
| 3 | C1-N2-C3-C4 64°; N5-C6-O7-H29 165°; C6-C8-C9-C10 22°; C8-C9-C10-N11 -6°; C10-N11-O12-H32 176°; hydrogen bond O7-H···N11 1.78 Å; hydrogen bond O21-H···O12 2.11 Å | 2.65 |
| 4 | C1-N2-C3-C4 13°; N5-C6-O7-H29 128°; C6-C8-C9-C10 -112°; C8-C9-C10-N11 -106°; C10-N11-O12-H32 177° | 3.23 |
| 5 | C1-N2-C3-C4 4°; N5-C6-O7-H29 159°; C6-C8-C9-C10 60°; C8-C9-C10-N11 -89°; C10-N11-O12-H32 176°; hydrogen bond O7-H···N11 1.96 Å | 3.64 |

### CNc1c[nH]c(O)c1[C@H](/C=N\O)CCc1cccc(CO)c1

| conformer | shape | ΔE (kcal/mol) |
| --- | --- | --- |
| 1 | C1-N2-C3-C4 7°; N5-C6-O7-H29 -149°; C6-C8-C9-C10 -96°; C8-C9-C10-N11 86°; C10-N11-O12-H32 180°; hydrogen bond O7-H···O12 1.93 Å | 0.00 |
| 2 | C1-N2-C3-C4 -5°; N5-C6-O7-H29 -149°; C6-C8-C9-C10 -88°; C8-C9-C10-N11 91°; C10-N11-O12-H32 179°; hydrogen bond O7-H···O12 1.89 Å | 0.09 |
| 3 | C1-N2-C3-C4 99°; N5-C6-O7-H29 174°; C6-C8-C9-C10 61°; C8-C9-C10-N11 -89°; C10-N11-O12-H32 -180°; hydrogen bond O7-H···O12 1.82 Å | 1.72 |
| 4 | C1-N2-C3-C4 -9°; N5-C6-O7-H29 139°; C6-C8-C9-C10 79°; C8-C9-C10-N11 88°; C10-N11-O12-H32 180°; hydrogen bond N2-H···O12 2.20 Å | 3.46 |
| 5 | C1-N2-C3-C4 15°; N5-C6-O7-H29 171°; C6-C8-C9-C10 -105°; C8-C9-C10-N11 -96°; C10-N11-O12-H32 -178°; hydrogen bond N2-H···O12 2.08 Å | 3.66 |

### CP(C)CC(=O)N=[N+]=[N-]

| conformer | shape | ΔE (kcal/mol) |
| --- | --- | --- |
| 1 | C1-P2-C4-C5 60°; P2-C4-C5-O6 -80°; C4-C5-N7-N8 -177° | 0.00 |
| 2 | C1-P2-C4-C5 178°; P2-C4-C5-O6 -85°; C4-C5-N7-N8 -176° | 0.98 |
| 3 | C1-P2-C4-C5 -83°; P2-C4-C5-O6 -95°; C4-C5-N7-N8 -179° | 1.70 |

17
CP(C)CC(=O)N=[N+]=[N-] conformer 1, 0.00 kcal/mol
C -0.5365 -2.0915 0.2289
P -0.5215 -0.6786 1.3953
C -1.6700 0.4514 0.5140
C 1.1338 0.0793 0.9799
C 1.2537 0.5117 -0.4401
O 1.4913 -0.2124 -1.3772
N 0.9949 1.9113 -0.5836
N 1.0381 2.2676 -1.7818
N 1.0604 2.6719 -2.8290
H -1.5269 -2.5454 0.2607
H -0.3058 -1.7941 -0.7936
H 0.1865 -2.8392 0.5518
H -2.6837 0.0830 0.6683
H -1.4778 0.5020 -0.5584
H -1.6054 1.4534 0.9352
H 1.8767 -0.6913 1.1792
H 1.2923 0.9208 1.6505

17
CP(C)CC(=O)N=[N+]=[N-] conformer 2, 0.98 kcal/mol
C -0.0847 2.3064 -0.9098
P -0.1770 1.0284 0.4041
C 1.6112 0.8260 0.7539
C -0.4184 -0.4452 -0.7118
C -0.4805 -1.6917 0.1076
O 0.4790 -2.3253 0.4758
N -1.8221 -2.0277 0.4535
N -1.8689 -3.0289 1.2024
N -2.0035 -3.9190 1.8730
H -1.0689 2.4550 -1.3518
H 0.2274 3.2489 -0.4611
H 0.6253 2.0366 -1.6930
H 1.7673 -0.0728 1.3481
H 1.9573 1.6838 1.3298
H 2.1979 0.7493 -0.1626
H 0.4139 -0.5225 -1.4110
H -1.3553 -0.3013 -1.2471

17
CP(C)CC(=O)N=[N+]=[N-] conformer 3, 1.70 kcal/mol
C 0.6109 0.7317 -1.5137
P 1.0737 0.5662 0.2541
C 2.4399 -0.6469 0.0771
C -0.2257 -0.6475 0.8167
C -1.5134 0.0294 1.1560
O -1.8497 0.3809 2.2579
N -2.3121 0.2447 -0.0122
N -3.3846 0.8270 0.2636
N -4.3695 1.3416 0.4228
H -0.3080 1.3065 -1.6065
H 1.4052 1.2715 -2.0291
H 0.4716 -0.2390 -1.9920
H 2.7647 -0.9820 1.0611
H 3.2851 -0.1583 -0.4067
H 2.1447 -1.5123 -0.5182
H 0.1498 -1.1133 1.7259
H -0.3826 -1.4004 0.0432